Conformers of CC(=O)[C@H]1CCCSN(C(=O)C#C[C@](F)(Cl)c2nnon2)[C@H]1C, computed (isolated molecules, atoms numbered as in the SMILES, hydrogens last, machine-learned potential, ±0.1 kcal/mol):

conformer	shape	ΔE (kcal/mol)
1	C1-C2-C4-C5 153°; S8-N9-C10-O11 -169°; C13-C14-C17-N18 -174°	0.00
2	C1-C2-C4-C5 174°; S8-N9-C10-O11 -171°; C13-C14-C17-N18 52°	0.17
3	C1-C2-C4-C5 -22°; S8-N9-C10-O11 -175°; C13-C14-C17-N18 -175°	0.87
4	C1-C2-C4-C5 160°; S8-N9-C10-O11 0°; C13-C14-C17-N18 -176°	1.21
5	C1-C2-C4-C5 -159°; S8-N9-C10-O11 -178°; C13-C14-C17-N18 50°	2.61